# Computed imine formation with methylamine with CN by substituent (gas phase, 298.15 K, machine-learned potential, ±0.02 eV)

| substituent | molecule | product | reaction enthalpy (eV) |
| --- | --- | --- | --- |
| 2-furyl | C=CC(=O)Cc1ccco1 | C=CC(Cc1ccco1)=NC + O | -0.102 |
| isopropenyl | C=CC(=O)CC(=C)C | C=CC(CC(=C)C)=NC + O | -0.092 |
| phenoxy | C=CC(=O)COc1ccccc1 | C=CC(COc1ccccc1)=NC + O | -0.084 |
| dihydroxyboryl | C=CC(=O)CB(O)O | C=CC(CB(O)O)=NC + O | -0.082 |
| 4-chlorophenyl | C=CC(=O)Cc1ccc(Cl)cc1 | C=CC(Cc1ccc(Cl)cc1)=NC + O | -0.079 |
| silyl | C=CC(=O)C[SiH3] | C=CC(C[SiH3])=NC + O | -0.077 |
| methoxy | C=CC(=O)COC | C=CC(COC)=NC + O | -0.077 |
| fluoro | C=CC(=O)CF | C=CC(CF)=NC + O | -0.075 |
| 4-methylphenyl | C=CC(=O)Cc1ccc(C)cc1 | C=CC(Cc1ccc(C)cc1)=NC + O | -0.074 |
| hydroxy | C=CC(=O)CO | C=CC(CO)=NC + O | -0.073 |
| 4-methoxyphenyl | C=CC(=O)Cc1ccc(OC)cc1 | C=CC(Cc1ccc(OC)cc1)=NC + O | -0.073 |
| 4-aminophenyl | C=CC(=O)Cc1ccc(N)cc1 | C=CC(Cc1ccc(N)cc1)=NC + O | -0.069 |
| cyanomethyl | C=CC(=O)CCC#N | C=CC(CCC#N)=NC + O | -0.064 |
| oxiranyl | C=CC(=O)CC1CO1 | C=CC(CC1CO1)=NC + O | -0.055 |
| dimethylamino | C=CC(=O)CN(C)C | C=CC(CN(C)C)=NC + O | -0.047 |
| H | C=CC(C)=O | C=CC(C)=NC + O | -0.047 |
| ethyl | C=CC(=O)CCC | C=CC(CCC)=NC + O | -0.040 |
| isopropyl | C=CC(=O)CC(C)C | C=CC(CC(C)C)=NC + O | -0.039 |
| fluoromethyl | C=CC(=O)CCF | C=CC(CCF)=NC + O | -0.029 |
| methylthio | C=CC(=O)CSC | C=CC(CSC)=NC + O | -0.029 |
| tert-butyl | C=CC(=O)CC(C)(C)C | C=CC(CC(C)(C)C)=NC + O | -0.025 |
| methyl | C=CC(=O)CC | C=CC(CC)=NC + O | -0.019 |
| aminomethyl | C=CC(=O)CCN | C=CC(CCN)=NC + O | -0.011 |